A relaxed molecule: calculated positions (Å); atoms in no particular order

atom x y z
H1 1.06 -0.22 -1.74
C2 -1.61 -0.27 0.34
C3 -1.43 1.82 -0.78
O4 -1.35 3.88 -1.83
O5 -0.24 -2.81 2.21
O6 1.62 -1.73 1.79
O7 -2.93 3.54 -0.39
H8 -2.11 -0.92 1.04
C9 -0.31 1.40 -1.47
H10 0.18 2.07 -2.16
H11 3.63 -0.59 2.30
H12 0.87 -2.34 -0.73
N13 2.36 -1.15 0.74
C14 3.39 -0.60 1.25
C15 0.03 -2.12 -0.08
H16 -0.76 -2.85 -0.24
C17 0.17 0.12 -1.23
Cl18 4.48 0.19 0.20
C19 -0.48 -0.72 -0.33
C20 -2.10 1.01 0.12
C21 0.43 -2.28 1.37
H22 -2.97 1.38 0.63
N23 -1.94 3.18 -1.02

Bonds of each atom but hydrogen, with their lengths:
C2: H8 1.08, C19 1.39, C20 1.39
C3: C9 1.38, C20 1.38, N23 1.47
O4: N23 1.22
O5: C21 1.20
O6: N13 1.41, C21 1.38
O7: N23 1.23
C9: C3 1.38, H10 1.08, C17 1.39
N13: O6 1.41, C14 1.27
C14: H11 1.08, N13 1.27, Cl18 1.71
C15: H12 1.08, H16 1.09, C19 1.51, C21 1.51
C17: H1 1.08, C9 1.39, C19 1.39
Cl18: C14 1.71
C19: C2 1.39, C15 1.51, C17 1.39
C20: C2 1.39, C3 1.38, H22 1.07
C21: O5 1.20, O6 1.38, C15 1.51
N23: C3 1.47, O4 1.22, O7 1.23

Double bonds: O5=C21, O7=N23, N13=C14
Aromatic bonds: C2:C19, C2:C20, C3:C9, C3:C20, C9:C17, C17:C19

SMILES: O=C(Cc1ccc([N+](=O)[O-])cc1)O/N=C/Cl

Atoms in the order of the SMILES: O5, C21, C15, C19, C2, C20, C3, N23, O7, O4, C9, C17, O6, N13, C14, Cl18